Computed isomers (gas phase, 298.15 K)

C5H11NOS (±0.008 eV):

isomer: enthalpy above the lowest of these (eV)
CS[C@H]1O[C@H]1N(C)C: 0.083
CS[C@H]1O[C@@H]1N(C)C: 0.000

C12H13NO3 (±0.011 eV):

NC(=O)CC(=O)/C=C(/O)Cc1ccccc1: 0.409
NC(=O)CC(=O)/C=C(\O)Cc1ccccc1: 0.000

C11H19NO3S (±0.011 eV):

O=S(=O)(NC1CCCC1)[C@H]1[C@H]2CCOC[C@H]21: 0.281
O=S(=O)(NC1CCCC1)[C@@H]1[C@H]2CCOC[C@H]21: 0.000

C10H17NO (±0.01 eV):

C=CC[C@H]1CC[C@@H](N(C)C)C1=O: 0.012
C=CC[C@H]1CC[C@H](N(C)C)C1=O: 0.000

C6H9NO2S (±0.009 eV):

CC(=O)N/C=C/C(=O)CS: 0.255
CC(=O)N/C=C\C(=O)CS: 0.000

C11H15N3O3S (±0.012 eV):

O=C(O)c1nonc1N[C@H]1CS[C@H]2CCCC[C@@H]12: 0.032
O=C(O)c1nonc1N[C@H]1CS[C@@H]2CCCC[C@@H]21: 0.014
O=C(O)c1nonc1N[C@H]1CS[C@H]2CCCC[C@H]12: 0.012
O=C(O)c1nonc1N[C@H]1CS[C@@H]2CCCC[C@H]21: 0.000

C8H12O3 (±0.009 eV):

CC/C=C\C(=O)CC(=O)OC: 0.120
CC/C=C/C(=O)CC(=O)OC: 0.000

C7H6F3NO2 (±0.02 eV):

FC(F)(F)Oc1ccc([C@H]2CO2)[nH]1: 1.383
OCc1ncccc1OC(F)(F)F: 0.119
OCc1cccnc1OC(F)(F)F: 0.000